**Reaction enthalpies from bond strengths, computed (gas phase, 298.15 K, bond dissociation enthalpies in kJ/mol, machine-learned potential, ±2 kJ/mol)**

OCCc1ccc(C2CCC2)cc1 + S → Sc1ccc(C2CCC2)cc1 + CCO: ΔH 22 kJ/mol
  broken: C-C in OCCc1ccc(C2CCC2)cc1 436, S-H in S 380
  formed: C-S in Sc1ccc(C2CCC2)cc1 368, C-H in CCO 426

NCC1CC1B(O)O + C → CC1CC1B(O)O + CN: ΔH 21 kJ/mol
  broken: C-C in NCC1CC1B(O)O 382, C-H in C 438
  formed: C-C in CC1CC1B(O)O 411, C-H in CN 388

COC(C=O)CC(F)F + OO → O + COC(O)(C=O)CC(F)F: ΔH -304 kJ/mol
  broken: H-C in COC(C=O)CC(F)F 342, O-O in OO 210
  formed: H-O in O 496, C-O in COC(O)(C=O)CC(F)F 360

Cc1ccncc1C#N + Cl → N#Cc1cnccc1CCl + [H][H]: ΔH 83 kJ/mol
  broken: C-H in Cc1ccncc1C#N 380, Cl-H in Cl 431
  formed: C-Cl in N#Cc1cnccc1CCl 293, H-H in [H][H] 435